## Computed proton affinities (isolated molecules, 298.15 K, machine-learned potential, ±1.8 kJ/mol)

### OCCC1CCC1Br

ion formed: atom; proton affinity (kJ/mol)
[OH2+]CCC1CCC1Br: O; 831

### mercaptocyclobutane (SC1CCC1)

[SH2+]C1CCC1: S; 803